**Computed electron affinities of radicals (isolated molecules, 298.15 K, from a machine-learned potential, ±2 kJ/mol)**

radical	anion	electron affinity (kJ/mol)
COC(=O)c1ccc([S])[nH]1	COC(=O)c1ccc([S-])[nH]1	237.4
[CH2]C(=O)Oc1ccc(C(=O)OC)[nH]1	[CH2-]C(=O)Oc1ccc(C(=O)OC)[nH]1	252.7
COC(=O)C1=CC=C(S)[N]1	COC(=O)c1ccc(S)[n-]1	260.8
COC(=O)C1=CC=C(F)[N]1	COC(=O)c1ccc(F)[n-]1	278.9
COC(=O)C1=CC=C(OC(C)=O)[N]1	COC(=O)c1ccc(OC(C)=O)[n-]1	291.5